## Computed acidities (gas phase, 298.15 K, machine-learned potential, ±0.5 kcal/mol)

### CNC1(C=O)CCSC1

| ion formed | atom | deprotonation enthalpy (kcal/mol) |
| --- | --- | --- |
| C[N-]C1(C=O)CCSC1 | N | 367.7 |

### Sc1ncno1

| ion formed | atom | deprotonation enthalpy (kcal/mol) |
| --- | --- | --- |
| [S-]c1ncno1 | S | 321.7 |

### O=C1CC1F

| ion formed | atom | deprotonation enthalpy (kcal/mol) |
| --- | --- | --- |
| O=C1[CH-]C1F | C | 345.6 |
| O=C1C[C-]1F | C | 362.3 |

### C=C(C)C=CC(C)=O

| ion formed | atom | deprotonation enthalpy (kcal/mol) |
| --- | --- | --- |
| C=C(C)C=CC([CH2-])=O | C | 362.0 |

### CC#CC1COC1=O

| ion formed | atom | deprotonation enthalpy (kcal/mol) |
| --- | --- | --- |
| CC#C[C-]1COC1=O | C | 353.5 |

### N#CCC#CCC1CC1

| ion formed | atom | deprotonation enthalpy (kcal/mol) |
| --- | --- | --- |
| N#C[CH-]C#CCC1CC1 | C | 351.7 |

### Cn1ncnc1N

| ion formed | atom | deprotonation enthalpy (kcal/mol) |
| --- | --- | --- |
| Cn1ncnc1[NH-] | N | 354.9 |

### CNC(=O)C(N)CCl

| ion formed | atom | deprotonation enthalpy (kcal/mol) |
| --- | --- | --- |
| C[N-]C(=O)C(N)CCl | N | 351.9 |
| CNC(=O)C([NH-])CCl | N | 373.0 |

### CCC(N)CC=O

| ion formed | atom | deprotonation enthalpy (kcal/mol) |
| --- | --- | --- |
| CCC(N)[CH-]C=O | C | 360.8 |
| CCC([NH-])CC=O | N | 385.3 |